**Bond dissociation enthalpies, computed (gas phase, 298.15 K, ±2 kJ/mol)**

COC(=O)CB(O)O

bond: radicals formed, bond dissociation enthalpy (kJ/mol)
B-O: COC(=O)C[B]O + [OH], 652
O-H: COC(=O)CB([O])O + [H], 508
C-B: [CH2]C(=O)OC + O[B]O, 440
C-O: C[O] + O=[C]CB(O)O, 427
C-H: [CH2]OC(=O)CB(O)O + [H], 418
C-H: COC(=O)[CH]B(O)O + [H], 403
C-C: CO[C]=O + [CH2]B(O)O, 396
C-O: [CH3] + [O]C(=O)CB(O)O, 373

COC(=O)CBr

C-H: [CH2]OC(=O)CBr + [H], 417
C-O: C[O] + O=[C]CBr, 410
C-H: COC(=O)[CH]Br + [H], 389
C-C: CO[C]=O + [CH2]Br, 373
C-O: [CH3] + [O]C(=O)CBr, 369
C-Br: [CH2]C(=O)OC + [Br], 263

COC(=O)CC(=O)CC#N

C-C: [CH2]C(=O)CC(=O)OC + [C]#N, 475
C-O: C[O] + N#CCC(=O)C[C]=O, 425
C-H: [CH2]OC(=O)CC(=O)CC#N + [H], 420
C-H: COC(=O)[CH]C(=O)CC#N + [H], 393
C-O: [CH3] + N#CCC(=O)CC([O])=O, 381
C-H: COC(=O)CC(=O)[CH]C#N + [H], 378
C-C: CO[C]=O + [CH2]C(=O)CC#N, 362
C-C: [CH2]C(=O)OC + N#CC[C]=O, 343
C-C: COC(=O)C[C]=O + [CH2]C#N, 321

COC(=O)CC(=O)CCl

C-O: C[O] + O=[C]CC(=O)CCl, 423
C-H: [CH2]OC(=O)CC(=O)CCl + [H], 419
C-H: COC(=O)[CH]C(=O)CCl + [H], 393
C-H: COC(=O)CC(=O)[CH]Cl + [H], 379
C-O: [CH3] + [O]C(=O)CC(=O)CCl, 376
C-C: CO[C]=O + [CH2]C(=O)CCl, 362
C-C: COC(=O)C[C]=O + [CH2]Cl, 342
C-C: [CH2]C(=O)OC + O=[C]CCl, 332
C-Cl: [CH2]C(=O)CC(=O)OC + [Cl], 321

COC(=O)CC(=O)Cc1ccccc1

C-H: COC(=O)CC(=O)Cc1cc[c]cc1 + [H], 472
C-H: COC(=O)CC(=O)Cc1c[c]ccc1 + [H], 472
C-H: COC(=O)CC(=O)Cc1[c]cccc1 + [H], 471
C-O: C[O] + O=[C]CC(=O)Cc1ccccc1, 420
C-H: [CH2]OC(=O)CC(=O)Cc1ccccc1 + [H], 419
C-C: [CH2]C(=O)CC(=O)OC + [c]1ccccc1, 409
C-H: COC(=O)[CH]C(=O)Cc1ccccc1 + [H], 389
C-O: [CH3] + [O]C(=O)CC(=O)Cc1ccccc1, 371
C-C: CO[C]=O + [CH2]C(=O)Cc1ccccc1, 365
C-H: COC(=O)CC(=O)[CH]c1ccccc1 + [H], 353
C-C: [CH2]C(=O)OC + O=[C]Cc1ccccc1, 334
C-C: COC(=O)C[C]=O + [CH2]c1ccccc1, 307

COC(=O)CC(=O)c1ccccc1

C-H: COC(=O)CC(=O)c1cc[c]cc1 + [H], 472
C-H: COC(=O)CC(=O)c1c[c]ccc1 + [H], 472
C-H: COC(=O)CC(=O)c1[c]cccc1 + [H], 469
C-O: C[O] + O=[C]CC(=O)c1ccccc1, 421
C-H: [CH2]OC(=O)CC(=O)c1ccccc1 + [H], 418
C-C: COC(=O)C[C]=O + [c]1ccccc1, 414
C-H: COC(=O)[CH]C(=O)c1ccccc1 + [H], 400
C-O: [CH3] + [O]C(=O)CC(=O)c1ccccc1, 372
C-C: CO[C]=O + [CH2]C(=O)c1ccccc1, 362
C-C: [CH2]C(=O)OC + O=[C]c1ccccc1, 329

COC(=O)CC(C)(C)C

C-H: [CH2]C(C)(C)CC(=O)OC + [H], 429
C-O: C[O] + CC(C)(C)C[C]=O, 416
C-H: [CH2]OC(=O)CC(C)(C)C + [H], 415
C-H: COC(=O)[CH]C(C)(C)C + [H], 396
C-C: CO[C]=O + [CH2]C(C)(C)C, 392
C-O: [CH3] + CC(C)(C)CC([O])=O, 363
C-C: COC(=O)C[C](C)C + [CH3], 363
C-C: [CH2]C(=O)OC + C[C](C)C, 347

COC(=O)CC1CCC1

C-H: COC(=O)CC1[CH]CC1 + [H], 420
C-O: C[O] + O=[C]CC1CCC1, 419
C-H: COC(=O)CC1C[CH]C1 + [H], 419
C-H: [CH2]OC(=O)CC1CCC1 + [H], 415
C-H: COC(=O)C[C]1CCC1 + [H], 413
C-H: COC(=O)[CH]C1CCC1 + [H], 390
C-C: CO[C]=O + [CH2]C1CCC1, 389
C-O: [CH3] + [O]C(=O)CC1CCC1, 366
C-C: [CH2]C(=O)OC + [CH]1CCC1, 364